A distorted molecule, calculated positions (Å), displacements from the relaxed shape (Å), forces (kcal/mol/Å, ±0.2) and work on the way back, half of force times distance (kcal/mol). Atoms in the order of the SMILES, hydrogens last

**c1ccc(Oc2ncccc2[C@H]2CO2)cc1**

atom x y z dx dy dz Fx Fy Fz work
C1 -2.642 -0.663 -3.388 -0.032 0.024 -0.018 54.1 -1.3 55.4 1.4
C2 -1.526 0.211 -3.504 0.013 0.030 0.033 -46.1 -16.6 -36.5 1.2
C3 -0.549 0.303 -2.558 0.007 0.023 0.000 26.2 21.0 -9.3 -0.3
C4 -0.648 -0.484 -1.465 0.011 0.019 -0.045 -2.3 -22.5 48.1 1.3
O5 0.366 -0.446 -0.508 -0.012 -0.001 -0.011 10.0 6.7 15.5 0.1
C6 0.114 0.121 0.736 -0.017 0.001 0.019 3.8 -2.8 -24.6 0.3
N7 -1.094 0.623 0.925 -0.048 -0.024 -0.037 29.4 7.8 45.8 1.6
C8 -1.245 1.210 2.179 -0.016 0.003 0.010 25.2 -15.4 -17.3 0.3
C9 -0.240 1.272 3.142 0.009 0.019 0.002 8.3 -28.5 -42.0 0.3
C10 1.021 0.652 2.865 0.029 -0.031 0.010 -34.0 25.7 -2.8 0.9
C11 1.254 0.120 1.636 0.049 0.021 0.015 -57.9 -5.6 -27.3 1.7
C12 2.496 -0.522 1.246 -0.003 -0.003 0.001 10.5 10.0 -0.4 0.0
C13 3.702 0.267 1.069 -0.009 -0.029 -0.035 -8.5 42.5 34.4 1.2
O14 3.486 -0.519 2.256 -0.017 0.003 -0.002 10.7 -7.9 -3.2 0.1
C15 -1.696 -1.367 -1.268 0.019 0.016 -0.029 -16.2 -0.6 -12.6 0.0
C16 -2.704 -1.474 -2.233 -0.011 -0.005 -0.013 27.9 32.2 -10.6 0.2
H17 -3.369 -0.759 -4.121 0.004 0.001 0.009 -24.8 2.0 -29.7 0.2
H18 -1.465 0.763 -4.426 0.001 -0.025 0.003 3.7 7.9 -1.3 0.1
H19 0.321 0.958 -2.660 0.035 0.009 0.006 -9.9 -4.3 -1.4 0.2
H20 -2.217 1.607 2.330 -0.009 -0.024 -0.014 -13.1 8.8 7.1 0.1
H21 -0.397 1.722 4.077 0.050 0.011 -0.020 -7.6 12.1 23.0 0.4
H22 1.803 0.673 3.572 0.007 -0.004 -0.007 15.6 -1.1 17.0 0.0
H23 2.441 -1.394 0.652 0.003 0.039 -0.016 -5.3 -22.0 -8.2 0.4
H24 3.652 1.346 1.299 0.013 -0.015 0.015 -1.7 -14.0 -8.1 0.0
H25 4.506 -0.013 0.455 0.003 0.022 0.010 17.6 -14.8 -17.2 0.2
H26 -1.771 -1.931 -0.357 -0.004 0.047 -0.018 3.8 -3.1 4.0 0.1
H27 -3.508 -2.130 -2.065 0.016 0.018 0.023 -19.5 -16.4 1.9 0.3

Sum of the work: 12.1 kcal/mol. Energy above the relaxed shape: 12.1 kcal/mol